Vibrations, computed (isolated molecules, harmonic)

C1CCOC[C@H](CCC[C@H]2CCCOC2)CC1, C15H28O2:

Vibrational wavenumbers, cm⁻¹: 19, 30, 47, 80, 108, 133, 141, 186, 199, 232, 234, 244, 283, 315, 326, 345, 362, 371, 420, 438, 453, 459, 468, 527, 541, 614, 649, 720, 756, 794, 812, 824, 850, 868, 877, 890, 890, 905, 931, 956, 966, 988, 990, 1002, 1006, 1019, 1057, 1061, 1078, 1087, 1107, 1117, 1133, 1143, 1148, 1152, 1174, 1181, 1197, 1215, 1227, 1240, 1248, 1261, 1268, 1284, 1298, 1306, 1316, 1324, 1330, 1331, 1339, 1350, 1352, 1367, 1378, 1384, 1390, 1394, 1396, 1404, 1407, 1409, 1415, 1417, 1423, 1425, 1481, 1483, 1486, 1488, 1493, 1495, 1498, 1501, 1506, 1509, 1511, 1513, 1524, 2956, 2972, 2987, 2999, 3001, 3003, 3014, 3016, 3018, 3019, 3028, 3029, 3037, 3037, 3043, 3044, 3056, 3058, 3068, 3072, 3075, 3082, 3084, 3088, 3089, 3093, 3107, 3111
Zero-point energy: 262.3 kcal/mol
Entropy at 298.15 K (vibrations below 60 cm^-1 counted as 60): 544.3 J/(mol K)
Rotational constants (GHz): 1.321, 0.152, 0.148

C1CCS[C@]23NCS[C@H]2CCO[C@H]3CC1, C11H19NOS2:

Vibrational wavenumbers, cm⁻¹: 76, 89, 138, 146, 175, 184, 210, 219, 248, 292, 321, 339, 351, 382, 394, 420, 443, 478, 522, 542, 561, 620, 682, 703, 711, 743, 775, 779, 801, 853, 871, 891, 921, 949, 964, 976, 996, 1011, 1039, 1047, 1075, 1082, 1096, 1113, 1122, 1146, 1156, 1175, 1186, 1199, 1209, 1235, 1241, 1264, 1277, 1294, 1304, 1312, 1325, 1348, 1353, 1364, 1376, 1383, 1391, 1402, 1408, 1413, 1457, 1467, 1484, 1490, 1492, 1499, 1506, 1509, 1523, 2988, 3008, 3020, 3038, 3047, 3048, 3049, 3054, 3063, 3072, 3078, 3080, 3090, 3099, 3104, 3109, 3118, 3143, 3494
Zero-point energy: 186.2 kcal/mol
Entropy at 298.15 K (vibrations below 60 cm^-1 counted as 60): 478.1 J/(mol K)
Rotational constants (GHz): 0.736, 0.463, 0.346

C1CCS[C@]23NCS[C@H]2CCO[C@@H]3CC1, C11H19NOS2:

Vibrational wavenumbers, cm⁻¹: 71, 95, 129, 162, 172, 193, 214, 218, 255, 272, 280, 311, 349, 362, 385, 428, 468, 480, 500, 532, 619, 646, 664, 680, 720, 742, 778, 816, 842, 856, 874, 898, 913, 937, 951, 972, 1003, 1024, 1044, 1055, 1067, 1089, 1097, 1112, 1128, 1136, 1144, 1167, 1175, 1220, 1224, 1261, 1264, 1267, 1272, 1297, 1299, 1315, 1325, 1344, 1365, 1373, 1384, 1393, 1400, 1403, 1405, 1424, 1468, 1475, 1478, 1484, 1498, 1504, 1507, 1508, 1516, 2981, 3011, 3015, 3022, 3040, 3049, 3055, 3058, 3066, 3067, 3073, 3080, 3090, 3093, 3109, 3113, 3121, 3140, 3492
Zero-point energy: 186.4 kcal/mol
Entropy at 298.15 K (vibrations below 60 cm^-1 counted as 60): 478.9 J/(mol K)
Rotational constants (GHz): 0.851, 0.397, 0.357

C1CCS[C@]23NCS[C@@H]2CCO[C@@H]3CC1, C11H19NOS2:

Vibrational wavenumbers, cm⁻¹: 71, 94, 144, 156, 177, 195, 218, 225, 245, 269, 288, 304, 338, 370, 401, 436, 446, 475, 502, 536, 559, 622, 664, 681, 715, 757, 799, 813, 828, 857, 868, 898, 906, 932, 967, 978, 1006, 1024, 1036, 1058, 1075, 1093, 1107, 1124, 1128, 1137, 1160, 1177, 1179, 1216, 1224, 1235, 1266, 1272, 1280, 1294, 1302, 1319, 1328, 1341, 1357, 1375, 1381, 1388, 1396, 1403, 1405, 1411, 1458, 1476, 1484, 1491, 1492, 1494, 1500, 1504, 1506, 2916, 2981, 2995, 3012, 3021, 3041, 3050, 3053, 3057, 3063, 3070, 3085, 3086, 3109, 3111, 3112, 3117, 3149, 3482
Zero-point energy: 186.1 kcal/mol
Entropy at 298.15 K (vibrations below 60 cm^-1 counted as 60): 478.5 J/(mol K)
Rotational constants (GHz): 0.773, 0.451, 0.354